Computed conformers (isolated molecules, atoms numbered as in the SMILES, hydrogens last, ±0.1 kcal/mol):

COC(=O)c1cnc(S)cn1:

conformer: shape, energy above the lowest (kcal/mol)
1: C1-O2-C3-O4 0°; O2-C3-C5-C6 -179°; N7-C8-S9-H16 -1°, 0.00
2: C1-O2-C3-O4 0°; O2-C3-C5-C6 -176°; N7-C8-S9-H16 180°, 0.72
3: C1-O2-C3-O4 0°; O2-C3-C5-C6 1°; N7-C8-S9-H16 1°, 0.99
4: C1-O2-C3-O4 0°; O2-C3-C5-C6 -5°; N7-C8-S9-H16 180°, 1.62

O=C(N[C@@H]1C[C@@H]2CCCC[C@@H]21)n1cncc1B(O)O:

1: O1-C2-N3-C4 4°; C2-N3-C4-C5 -174°; O1-C2-N12-C13 161°; C15-C16-B17-O18 7°; C16-B17-O18-H36 -178°; hydrogen bond O19-H···O1 1.74 Å, 0.00
2: O1-C2-N3-C4 3°; C2-N3-C4-C5 174°; O1-C2-N12-C13 -159°; C15-C16-B17-O18 -8°; C16-B17-O18-H36 178°; hydrogen bond O19-H···O1 1.74 Å, 0.34
3: O1-C2-N3-C4 9°; C2-N3-C4-C5 176°; O1-C2-N12-C13 -28°; C15-C16-B17-O18 165°; C16-B17-O18-H36 5°, 4.18
4: O1-C2-N3-C4 -2°; C2-N3-C4-C5 -173°; O1-C2-N12-C13 -2°; C15-C16-B17-O18 0°; C16-B17-O18-H36 180°; hydrogen bond N3-H···O19 1.81 Å, 5.16
5: O1-C2-N3-C4 6°; C2-N3-C4-C5 -172°; O1-C2-N12-C13 7°; C15-C16-B17-O18 -175°; C16-B17-O18-H36 -180°; hydrogen bond N3-H···O18 1.82 Å, 5.62